# Deprotonation enthalpies of O=C(O)c1ccc(CO)o1 (computed, isolated molecules, 298.15 K, machine-learned potential, ±0.5 kcal/mol)

ion formed: atom; deprotonation enthalpy (kcal/mol)
- O=C([O-])c1ccc(CO)o1: O; 336.3
- O=C(O)c1ccc(C[O-])o1: O; 359.7